Calculated isomers (gas phase, 298.15 K)

**C6H10O2S (±0.8 kJ/mol)**

isomer	enthalpy above the lowest of these (kJ/mol)
CC(=O)[C@@H]1C[C@@H](S)CO1	0
CC(=O)[C@@H]1C[C@H](S)CO1	0

**C10H14F4N2O3S (±1.3 kJ/mol)**

isomer	enthalpy above the lowest of these (kJ/mol)
CN[C@@H](C)Oc1nsc(OC(F)(F)F)c1[C@H](F)CCO	0
CN[C@@H](C)Oc1nsc(OC(F)(F)F)c1[C@@H](F)CCO	0

**C10H11BrF2 (±2 kJ/mol)**

isomer	enthalpy above the lowest of these (kJ/mol)
FC(F)[C@@H](Br)CCc1ccccc1	4
FC(F)CC[C@@H](Br)c1ccccc1	0

**C5H9N3O2 (±0.8 kJ/mol)**

isomer	enthalpy above the lowest of these (kJ/mol)
NC[C@@H]1NC(=O)[C@H]1C(N)=O	2
NC[C@@H]1NC(=O)[C@@H]1C(N)=O	0

**C9H13NO3 (±1 kJ/mol)**

isomer	enthalpy above the lowest of these (kJ/mol)
C=C[C@@H](N/C=C/C(C)=O)C(=O)OC	11
C=C[C@@H](N/C=C\C(C)=O)C(=O)OC	0

**C9H9NO (±0.9 kJ/mol)**

isomer	enthalpy above the lowest of these (kJ/mol)
C=C(C#N)CO/C=C/C#CC	2
C=C(C#N)CO/C=C\C#CC	0